Conformers of C=C(/C=C\CC)C1CCC1, computed (gas phase, atoms numbered as in the SMILES, hydrogens last, from a machine-learned potential, ±0.004 eV):

conformer	shape	ΔE (eV)
1	C1-C2-C3-C4 -48°; C3-C4-C5-C6 -132°; C1-C2-C7-C8 10°	0.000
2	C1-C2-C3-C4 47°; C3-C4-C5-C6 -109°; C1-C2-C7-C8 -118°	0.001
3	C1-C2-C3-C4 47°; C3-C4-C5-C6 -109°; C1-C2-C7-C8 118°	0.007
4	C1-C2-C3-C4 55°; C3-C4-C5-C6 126°; C1-C2-C7-C8 -103°	0.051
5	C1-C2-C3-C4 -57°; C3-C4-C5-C6 -124°; C1-C2-C7-C8 -132°	0.064